Conformers (calculated, gas phase, atoms numbered as in the SMILES, hydrogens last, ±0.4 kJ/mol)

**CC(C)(C)[C@H](C#N)CCc1ccccc1**

conformer	shape	energy above the lowest (kJ/mol)
1	C1-C2-C5-C6 -176°; C2-C5-C8-C9 -175°; C5-C8-C9-C10 59°; C8-C9-C10-C11 -104°	0.0
2	C1-C2-C5-C6 -176°; C2-C5-C8-C9 -174°; C5-C8-C9-C10 180°; C8-C9-C10-C11 -87°	4.7
3	C1-C2-C5-C6 -53°; C2-C5-C8-C9 -153°; C5-C8-C9-C10 -60°; C8-C9-C10-C11 105°	12.9
4	C1-C2-C5-C6 -62°; C2-C5-C8-C9 -98°; C5-C8-C9-C10 -60°; C8-C9-C10-C11 114°	13.9

**CC(C)(C)[C@H](C#N)CCl**

conformer	shape	energy above the lowest (kJ/mol)
1	C1-C2-C5-C6 -174°; C2-C5-C8-Cl9 -171°	0.0
2	C1-C2-C5-C6 179°; C2-C5-C8-Cl9 -89°	4.7

**CC(C)(C)[C@H](C#N)C[SiH3]**

conformer	shape	energy above the lowest (kJ/mol)
1	C1-C2-C5-C6 64°; C2-C5-C8-Si9 -171°	0.0
2	C1-C2-C5-C6 -66°; C2-C5-C8-Si9 65°	7.2
3	C1-C2-C5-C6 65°; C2-C5-C8-Si9 91°	10.8